Electron affinities of radicals (computed, isolated molecules, 298.15 K, ±0.5 kcal/mol)

radical	anion	electron affinity (kcal/mol)
[O]C(=O)c1cc(F)on1	O=C([O-])c1cc(F)on1	95.1